**Computed reaction enthalpies from bond strengths (isolated molecules, 298.15 K, bond dissociation enthalpies in kJ/mol, machine-learned potential, ±2 kJ/mol)**

N#Cc1ccc(CO)o1 + [H][H] → C#N + OCc1ccco1
Broken: C-C in N#Cc1ccc(CO)o1 580, H-H in [H][H] 435
Formed: C-H in C#N 528, C-H in OCc1ccco1 501
ΔH = 1015 - 1029 = -14 kJ/mol